**Electron affinities of radicals (computed, isolated molecules, 298.15 K, ±0.8 kcal/mol)**

| radical | anion | electron affinity (kcal/mol) |
| --- | --- | --- |
| COC1CC(C#CCc2nnon2)C([N]Cc2ccccc2)C1 | COC1CC(C#CCc2nnon2)C([N-]Cc2ccccc2)C1 | 33.2 |